## Electron affinities of radicals, calculated (isolated molecules, 298.15 K, machine-learned potential, ±0.5 kcal/mol)

| radical | anion | electron affinity (kcal/mol) |
| --- | --- | --- |
| C=Cc1cnccc1[S] | C=Cc1cnccc1[S-] | 67.9 |
| C1=C2CCCC2=C[N]1 | c1[n-]cc2c1CCC2 | 47.1 |